Electron affinities of radicals (computed, gas phase, 298.15 K, ±2 kJ/mol)

radical,anion,electron affinity (kJ/mol)
CC(C)c1oc(C2CC2)cc1[NH],CC(C)c1oc(C2CC2)cc1[NH-],99
CC(C)c1cc([NH])c([N+](=O)[O-])o1,CC(C)c1cc([NH-])c([N+](=O)[O-])o1,266